## Enthalpies of isomers of C7H8F6, calculated (isolated molecules, 298.15 K, ±0.2 kcal/mol)

isomer	ΔH relative to the lowest isomer listed (kcal/mol)
FC(F)(F)[C@H]1CC[C@H](C(F)(F)F)C1	0.0
FC(F)(F)[C@H]1CC[C@@H](C(F)(F)F)C1	0.6